# Bond dissociation enthalpies (computed, gas phase, 298.15 K, from a machine-learned potential, ±2 kJ/mol)

## NC(=O)c1ccc(C=O)cn1

bond: radicals formed | bond dissociation enthalpy (kJ/mol)
- N-H: [NH]C(=O)c1ccc(C=O)cn1 + hydrogen atom ([H]) | 489
- C-H: NC(=O)c1[c]cc(C=O)cn1 + hydrogen atom ([H]) | 485
- C-H: NC(=O)c1c[c]c(C=O)cn1 + hydrogen atom ([H]) | 473
- C-H: NC(=O)c1ccc(C=O)[c]n1 + hydrogen atom ([H]) | 453
- C-N: amino radical ([NH2]) + O=[C]c1ccc(C=O)cn1 | 442
- C-C: N[C]=O + O=Cc1cc[c]nc1 | 417
- C-C: NC(=O)c1cc[c]cn1 + formyl radical ([CH]=O) | 412
- C-H: NC(=O)c1ccc([C]=O)cn1 + hydrogen atom ([H]) | 382

## C=COC(=O)CCF

- C-H: [CH]=COC(=O)CCF + hydrogen atom ([H]) | 478
- C-H: C=[C]OC(=O)CCF + hydrogen atom ([H]) | 473
- C-F: [CH2]CC(=O)OC=C + fluorine atom ([F]) | 469
- C-O: vinyl radical ([CH]=C) + [O]C(=O)CCF | 424
- C-H: C=COC(=O)C[CH]F + hydrogen atom ([H]) | 420
- C-H: C=COC(=O)[CH]CF + hydrogen atom ([H]) | 400
- C-C: C=CO[C]=O + [CH2]CF | 392
- C-C: [CH2]C(=O)OC=C + [CH2]F | 365
- C-O: C=C[O] + O=[C]CCF | 321

## CS(=O)(=O)COCOCC1CC1

- C-H: CS(=O)(=O)COCOCC1[CH]C1 + hydrogen atom ([H]) | 457
- C-H: CS(=O)(=O)COCOC[C]1CC1 + hydrogen atom ([H]) | 448
- C-H: [CH2]S(=O)(=O)COCOCC1CC1 + hydrogen atom ([H]) | 438
- C-H: CS(=O)(=O)CO[CH]OCC1CC1 + hydrogen atom ([H]) | 414
- C-H: CS(=O)(=O)[CH]OCOCC1CC1 + hydrogen atom ([H]) | 407
- C-C: [CH2]OCOCS(C)(=O)=O + [CH]1CC1 | 406
- C-H: CS(=O)(=O)COCO[CH]C1CC1 + hydrogen atom ([H]) | 395
- C-O: CS(=O)(=O)C[O] + [CH2]OCC1CC1 | 382
- C-O: [CH2]OCS(C)(=O)=O + [O]CC1CC1 | 377
- C-O: [CH2]S(C)(=O)=O + [O]COCC1CC1 | 360
- C-O: CS(=O)(=O)COC[O] + [CH2]C1CC1 | 343
- C-S: methyl radical ([CH3]) + O=[S](=O)COCOCC1CC1 | 298
- C-S: C[S](=O)=O + [CH2]OCOCC1CC1 | 283

## CN(Cc1ccc([N+](=O)[O-])cc1)N=O

- C-H: CN(Cc1c[c]c([N+](=O)[O-])cc1)N=O + hydrogen atom ([H]) | 484
- C-H: CN(Cc1[c]cc([N+](=O)[O-])cc1)N=O + hydrogen atom ([H]) | 475
- C-C: [CH2]N(C)N=O + O=[N+]([O-])c1cc[c]cc1 | 386
- C-H: [CH2]N(Cc1ccc([N+](=O)[O-])cc1)N=O + hydrogen atom ([H]) | 379
- C-H: CN([CH]c1ccc([N+](=O)[O-])cc1)N=O + hydrogen atom ([H]) | 351
- C-N: CN(Cc1cc[c]cc1)N=O + O=[N+][O-] | 306
- C-N: methyl radical ([CH3]) + O=N[N]Cc1ccc([N+](=O)[O-])cc1 | 293
- C-N: C[N]N=O + [CH2]c1ccc([N+](=O)[O-])cc1 | 233
- N-N: C[N]Cc1ccc([N+](=O)[O-])cc1 + [N]=O | 189